# Bond dissociation enthalpies (computed, isolated molecules, 298.15 K, some bonds left out, ±2 kJ/mol)

## CC(=O)CC(O)N(C)C

| bond | radicals formed | bond dissociation enthalpy (kJ/mol) |
| --- | --- | --- |
| C-C | [CH3] + CN(C)C(O)C[C]=O | 359.8 |
| C-C | C[C]=O + [CH2]C(O)N(C)C | 359.0 |
| C-C | [CH2]C(C)=O + CN(C)[CH]O | 339.6 |
| C-O | CC(=O)C[CH]N(C)C + [OH] | 388.6 |
| C-N | CC(=O)C[CH]O + C[N]C | 332.5 |
| C-N | C[N]C(O)CC(C)=O + [CH3] | 332.0 |
| C-H | [CH2]C(=O)CC(O)N(C)C + [H] | 409.1 |
| C-H | CC(=O)[CH]C(O)N(C)C + [H] | 392.3 |
| C-H | CC(=O)C[C](O)N(C)C + [H] | 387.6 |
| O-H | CC(=O)CC([O])N(C)C + [H] | 454.8 |
| C-H | [CH2]N(C)C(O)CC(C)=O + [H] | 391.5 |

## O=C(O)CC=CCOO

| bond | radicals formed | bond dissociation enthalpy (kJ/mol) |
| --- | --- | --- |
| C-O | O=[C]CC=CCOO + [OH] | 462.7 |
| C-C | O=[C]O + [CH2]C=CCOO | 332.3 |
| C-C | [CH2]C(=O)O + [CH]=CCOO | 415.2 |
| C-O | [CH2]C=CCC(=O)O + [O]O | 239.1 |
| O-O | [O]CC=CCC(=O)O + [OH] | 194.7 |
| O-H | [O]C(=O)CC=CCOO + [H] | 463.3 |
| C-H | O=C(O)[CH]C=CCOO + [H] | 350.0 |
| C-H | O=C(O)C[C]=CCOO + [H] | 455.1 |
| C-H | O=C(O)CC=[C]COO + [H] | 454.2 |
| O-H | [O]OCC=CCC(=O)O + [H] | 367.3 |

## FC(F)(F)OC1CO1

| bond | radicals formed | bond dissociation enthalpy (kJ/mol) |
| --- | --- | --- |
| C-F | [F] + F[C](F)OC1CO1 | 535.6 |
| C-O | F[C](F)F + [O]C1CO1 | 395.2 |
| C-O | [O]C(F)(F)F + [CH]1CO1 | 443.4 |
| C-H | FC(F)(F)O[C]1CO1 + [H] | 442.1 |
| C-H | FC(F)(F)OC1[CH]O1 + [H] | 437.4 |

## C1CCC(C2CC2)OC1

| bond | radicals formed | bond dissociation enthalpy (kJ/mol) |
| --- | --- | --- |
| C-C | [CH]1CCCCO1 + [CH]1CC1 | 405.9 |
| C-H | [CH]1CCC(C2CC2)OC1 + [H] | 419.9 |
| C-H | [CH]1CCOC(C2CC2)C1 + [H] | 414.0 |
| C-H | [CH]1CCCOC1C1CC1 + [H] | 420.6 |
| C-H | C1CC[C](C2CC2)OC1 + [H] | 391.2 |
| C-H | C1CCC([C]2CC2)OC1 + [H] | 450.5 |
| C-H | [CH]1CC1C1CCCCO1 + [H] | 456.2 |
| C-H | [CH]1CCCC(C2CC2)O1 + [H] | 401.2 |

## C=C(C=CN)N(C)C

| bond | radicals formed | bond dissociation enthalpy (kJ/mol) |
| --- | --- | --- |
| C-C | C=[C]N(C)C + [CH]=CN | 475.7 |
| C-N | [CH]=CC(=C)N(C)C + [NH2] | 441.6 |
| C-N | C=[C]C=CN + C[N]C | 349.0 |
| C-N | C=C(C=CN)[N]C + [CH3] | 279.9 |
| C-H | [CH]=C(C=CN)N(C)C + [H] | 474.9 |
| C-H | C=C([C]=CN)N(C)C + [H] | 455.7 |
| C-H | C=C(C=[C]N)N(C)C + [H] | 456.2 |
| N-H | C=C(C=C[NH])N(C)C + [H] | 360.8 |
| C-H | [CH2]N(C)C(=C)C=CN + [H] | 383.9 |

## FCSCC(F)(F)F

| bond | radicals formed | bond dissociation enthalpy (kJ/mol) |
| --- | --- | --- |
| C-F | [F] + [CH2]SCC(F)(F)F | 441.9 |
| C-S | [CH2]F + FC(F)(F)C[S] | 317.3 |
| C-S | FC[S] + [CH2]C(F)(F)F | 311.7 |
| C-C | [CH2]SCF + F[C](F)F | 387.6 |
| C-F | FCSC[C](F)F + [F] | 526.4 |
| C-H | F[CH]SCC(F)(F)F + [H] | 406.1 |
| C-H | FCS[CH]C(F)(F)F + [H] | 405.1 |